Heats of reaction (computed, isolated molecules, 298.15 K, ±0.6 kcal/mol):

reaction,type,reaction enthalpy (kcal/mol)
CC(=O)NC=CCC1CC1 + C → CC + O=CNC=CCC1CC1,exchange of groups with methane,8.9
C#CC(N)C(=O)OCC(N)=O + O → C#CC(N)C(=O)O + NC(=O)CO,hydrolysis of the C(=O)-O bond,2.9
C#CCC(C)(C)C(N)=O + O → C#CCC(C)(C)C(=O)O + N,hydrolysis of the C(=O)-N bond,0.5
CCOc1cccc(C=O)c1 + O → CCOc1cccc(C(O)O)c1,hydration of the carbonyl group,-2.7
OC=Cc1ccncc1 + O → OC(O)Cc1ccncc1,addition of water to the C=C bond,-14.0
CN(C)C=CC=CC=O + Br → CN(C)C=CC(Br)CC=O,addition of hydrogen bromide to the C=C bond,-7.1